## Vibrations of O=CC[C@H](O)B(O)O, C3H7BO4 (calculated, isolated molecules, harmonic)

Harmonic vibrations (cm^-1): 61, 84, 138, 174, 226, 269, 369, 429, 472, 539, 562, 643, 648, 685, 762, 859, 908, 962, 1024, 1067, 1088, 1114, 1193, 1239, 1301, 1355, 1386, 1415, 1437, 1460, 1468, 1767, 2946, 2999, 3028, 3073, 3796, 3801, 3858
Zero-point energy: 303 kJ/mol
Entropy at 298.15 K (vibrations below 60 cm^-1 counted as 60): 383.8 J/(mol K)
Rotational constants (GHz): 4.151, 1.199, 0.983